Proton affinities, calculated (isolated molecules, 298.15 K, machine-learned potential, ±0.5 kcal/mol):

COCCCON=O

ion formed     atom  proton affinity (kcal/mol)
C[OH+]CCCON=O  O     204.4

COS(=O)(=O)c1cccc(C2CCC2)c1

ion formed                       atom  proton affinity (kcal/mol)
COS(=O)(=[OH+])c1cccc(C2CCC2)c1  O     196.5
C[OH+]S(=O)(=O)c1cccc(C2CCC2)c1  O     185.3

CC(=S)OCS(C)(=O)=O

ion formed              atom  proton affinity (kcal/mol)
CC(=[SH+])OCS(C)(=O)=O  S     198.6
CC(=S)OCS(C)(=O)=[OH+]  O     196.1
CC(=S)[OH+]CS(C)(=O)=O  O     173.7

CC(=O)Nc1ccc(O)cc1S

ion formed                atom  proton affinity (kcal/mol)
CC(=[OH+])Nc1ccc(O)cc1S   O     215.9
CC(=O)Nc1ccc([OH2+])cc1S  O     179.7

CC(=O)OC(CCCO)C1CC1

ion formed               atom  proton affinity (kcal/mol)
CC(=[OH+])OC(CCCO)C1CC1  O     208.4
CC(=O)[OH+]C(CCCO)C1CC1  O     206.0

NC(=O)c1cnc(-c2ccccc2)cn1

ion formed                     atom  proton affinity (kcal/mol)
NC(=O)c1c[nH+]c(-c2ccccc2)cn1  N     216.7
NC(=O)c1cnc(-c2ccccc2)c[nH+]1  N     215.7
NC(=[OH+])c1cnc(-c2ccccc2)cn1  O     213.6